Enthalpies of isomers, computed (gas phase, 298.15 K)

**C6H11F3S (±0.5 kcal/mol)**

{"isomer": "CSCC(C)(C)C(F)(F)F", "delta_h_relative_to_the_lowest_isomer_listed_kcal_per_mol": 0.0}
{"isomer": "CS[C@@H](C)CCC(F)(F)F", "delta_h_relative_to_the_lowest_isomer_listed_kcal_per_mol": 0.4}
{"isomer": "CSCCCCC(F)(F)F", "delta_h_relative_to_the_lowest_isomer_listed_kcal_per_mol": 2.3}

**C11H17NOS2 (±0.7 kcal/mol)**

{"isomer": "CS[C@@H]1CC[C@@]2(O)CS[C@H](C#N)C[C@@]12C", "delta_h_relative_to_the_lowest_isomer_listed_kcal_per_mol": 0.0}
{"isomer": "COc1ccc(CSSCN(C)C)cc1", "delta_h_relative_to_the_lowest_isomer_listed_kcal_per_mol": 13.2}

**C8H8FNS (±0.2 kcal/mol)**

{"isomer": "Fc1ccc(/C=N/CS)cc1", "delta_h_relative_to_the_lowest_isomer_listed_kcal_per_mol": 0.0}
{"isomer": "Fc1ccc(/C=N\\CS)cc1", "delta_h_relative_to_the_lowest_isomer_listed_kcal_per_mol": 5.2}